A relaxed molecule: computed positions (Å); atoms in the order of the SMILES, hydrogens last

C=C/C=C/[C@@H](C=O)CC:

21
C=C/C=C/[C@@H](C=O)CC
C -0.028 1.317 3.619
C -0.213 0.372 2.690
C 0.318 0.463 1.339
C 0.116 -0.469 0.399
C 0.657 -0.408 -1.000
C 1.735 -1.468 -1.126
O 1.695 -2.398 -1.893
C -0.428 -0.570 -2.059
C -1.424 0.580 -2.045
H -0.436 1.217 4.613
H 0.543 2.210 3.400
H -0.786 -0.515 2.931
H 0.897 1.348 1.098
H -0.472 -1.350 0.644
H 1.165 0.556 -1.122
H 2.586 -1.344 -0.433
H -0.939 -1.520 -1.892
H 0.047 -0.653 -3.037
H -2.185 0.444 -2.811
H -1.925 0.657 -1.081
H -0.924 1.530 -2.234

Double bonds: C1=C2, C3=C4, C6=O7

Angles: C1–C2–C3 123°, C2–C3–C4 124°, C3–C4–C5 125°, C4–C5–C6 108°, C4–C5–C8 113°, C6–C5–C8 112°, C5–C6–O7 125°, C5–C8–C9 112°

C5 [C@@H]: H15, C6, C8 clockwise seen from C4
C3=C4 E: C2 and C5 on opposite sides